Reaction energies, computed (isolated molecules, 298.15 K, ±0.6 to 1.3 kcal/mol)

reaction: reaction enthalpy (kcal/mol), Gibbs energy of reaction (kcal/mol)
- CC(=O)Nc1ccncc1C(=O)OCCn1cc(S(N)(=O)=O)nn1 + O = CC(=O)Nc1ccncc1C(=O)O + NS(=O)(=O)c1cn(CCO)nn1: 2.1, -0.7
- CC(=O)Nc1ccns1 + O = CC(=O)O + Nc1ccns1: 3.7, 2.1
- CC(=O)Nc1ccoc1S(=O)(=O)Cc1nnno1 + O = CC(=O)O + Nc1ccoc1S(=O)(=O)Cc1nnno1: 2.3, 0.4
- CC(=O)Nc1ccsn1 + ClCl = O=C(CCl)Nc1ccsn1 + Cl: -26.2, -25.1
- CC(=O)Nc1cn(C(=O)c2cc(F)ccc2Sc2nnno2)nn1 + O[N+](=O)[O-] = CC(=O)Nc1cn(C(=O)c2c(Sc3nnno3)ccc(F)c2[N+](=O)[O-])nn1 + O: -18.6, -16.8
- CC(=O)Nc1cn[nH]n1 + ClCl = CC(=O)Nc1n[nH]nc1Cl + Cl: -22.9, -21.9
- CC(=O)Nc1cnc(C#N)cc1C + ClCl = CC(=O)Nc1c(C)cc(C#N)nc1Cl + Cl: -30.4, -29.5
- CC(=O)Nc1cnc(C(=O)c2cccc3[nH]cnc23)cc1F + ClCl = O=C(CCl)Nc1cnc(C(=O)c2cccc3[nH]cnc23)cc1F + Cl: -26.2, -24.8